# Conformers, computed (isolated molecules, atoms numbered as in the SMILES, hydrogens last, ±0.1 kcal/mol)

## OCC[C@@H]1N[C@H]1c1cccs1

conformer,shape,energy above the lowest (kcal/mol)
1,H12-O1-C2-C3 55°; O1-C2-C3-C4 -67°; C2-C3-C4-N5 30°; N5-C6-C7-C8 93°; hydrogen bond O1-H···N5 2.00 Å,0.00
2,H12-O1-C2-C3 -39°; O1-C2-C3-C4 71°; C2-C3-C4-N5 -62°; N5-C6-C7-C8 93°; hydrogen bond O1-H···N5 2.04 Å,0.56
3,H12-O1-C2-C3 67°; O1-C2-C3-C4 60°; C2-C3-C4-N5 158°; N5-C6-C7-C8 100°,2.60
4,H12-O1-C2-C3 -65°; O1-C2-C3-C4 61°; C2-C3-C4-N5 -78°; N5-C6-C7-C8 125°,2.83
5,H12-O1-C2-C3 66°; O1-C2-C3-C4 -66°; C2-C3-C4-N5 160°; N5-C6-C7-C8 -54°,3.08

## CCOC(=O)N1CC[C@@](S)(Oc2ccccc2CO)CNC1

conformer,shape,energy above the lowest (kcal/mol)
1,C1-C2-O3-C4 83°; C2-O3-C4-O5 2°; O3-C4-N6-C7 168°; C8-C9-S10-H32 172°; C8-C9-O11-C12 -36°,0.00
2,C1-C2-O3-C4 179°; C2-O3-C4-O5 -1°; O3-C4-N6-C7 172°; C8-C9-S10-H32 -17°; C8-C9-O11-C12 -39°,0.45
3,C1-C2-O3-C4 83°; C2-O3-C4-O5 -2°; O3-C4-N6-C7 -18°; C8-C9-S10-H32 45°; C8-C9-O11-C12 -58°,1.76
4,C1-C2-O3-C4 -172°; C2-O3-C4-O5 -7°; O3-C4-N6-C7 2°; C8-C9-S10-H32 54°; C8-C9-O11-C12 -39°,2.37
5,C1-C2-O3-C4 81°; C2-O3-C4-O5 4°; O3-C4-N6-C7 -170°; C8-C9-S10-H32 -130°; C8-C9-O11-C12 163°,2.91

## CC(C)c1cccc([C@@H]2CO2)c1

conformer,shape,energy above the lowest (kcal/mol)
1,C1-C2-C4-C5 -110°; C7-C8-C9-C10 -128°,0.00
2,C1-C2-C4-C5 66°; C7-C8-C9-C10 -131°,0.09
3,C1-C2-C4-C5 -117°; C7-C8-C9-C10 49°,0.13
4,C1-C2-C4-C5 64°; C7-C8-C9-C10 49°,0.17